# Bond dissociation enthalpy by substituent (computed, gas phase, 298.15 K, from a machine-learned potential, ±0.02 eV)

| substituent | molecule | product | bond dissociation enthalpy (eV) |
| --- | --- | --- | --- |
| H | CSC(=O)Cc1ccco1 | C[S] + O=[C]Cc1ccco1 | 3.307 |
| oxiranyl | O=C(Cc1ccco1)SCC1CO1 | O=[C]Cc1ccco1 + [S]CC1CO1 | 3.316 |
| 2-oxopropyl | CC(=O)CCSC(=O)Cc1ccco1 | CC(=O)CC[S] + O=[C]Cc1ccco1 | 3.337 |
| cyclopropyl | O=C(Cc1ccco1)SCC1CC1 | O=[C]Cc1ccco1 + [S]CC1CC1 | 3.347 |
| 4-pyridyl | O=C(Cc1ccco1)SCc1ccncc1 | O=[C]Cc1ccco1 + [S]Cc1ccncc1 | 3.354 |
| phenyl | O=C(Cc1ccco1)SCc1ccccc1 | O=[C]Cc1ccco1 + [S]Cc1ccccc1 | 3.356 |

| substituent | molecule | product | bond dissociation enthalpy (eV) |
| --- | --- | --- | --- |
| H | CC(=O)Cc1ccc(F)cc1 | C[C]=O + [CH2]c1ccc(F)cc1 | 3.085 |
| amino | NCC(=O)Cc1ccc(F)cc1 | NC[C]=O + [CH2]c1ccc(F)cc1 | 3.087 |
| silyl | O=C(C[SiH3])Cc1ccc(F)cc1 | O=[C]C[SiH3] + [CH2]c1ccc(F)cc1 | 3.115 |
| isopropyl | CC(C)CC(=O)Cc1ccc(F)cc1 | CC(C)C[C]=O + [CH2]c1ccc(F)cc1 | 3.118 |
| acetoxy | CC(=O)OCC(=O)Cc1ccc(F)cc1 | CC(=O)OC[C]=O + [CH2]c1ccc(F)cc1 | 3.146 |
| cyanomethyl | N#CCCC(=O)Cc1ccc(F)cc1 | N#CCC[C]=O + [CH2]c1ccc(F)cc1 | 3.165 |
| 2-oxopropyl | CC(=O)CCC(=O)Cc1ccc(F)cc1 | CC(=O)CC[C]=O + [CH2]c1ccc(F)cc1 | 3.174 |

| substituent | molecule | product | bond dissociation enthalpy (eV) |
| --- | --- | --- | --- |
| silyl | O=C1CC([SiH3])N1 | O=C1[CH]C([SiH3])N1 + [H] | 4.311 |
| dimethylphosphino | CP(C)C1CC(=O)N1 | CP(C)C1[CH]C(=O)N1 + [H] | 4.325 |
| dimethylamino | CN(C)C1CC(=O)N1 | CN(C)C1[CH]C(=O)N1 + [H] | 4.338 |
| methylthio | CSC1CC(=O)N1 | CSC1[CH]C(=O)N1 + [H] | 4.352 |
| acetyl | CC(=O)C1CC(=O)N1 | CC(=O)C1[CH]C(=O)N1 + [H] | 4.362 |
| bromo | O=C1CC(Br)N1 | O=C1[CH]C(Br)N1 + [H] | 4.365 |
| methylsulfonyl | CS(=O)(=O)C1CC(=O)N1 | CS(=O)(=O)C1[CH]C(=O)N1 + [H] | 4.372 |
| cyclobutyl | O=C1CC(C2CCC2)N1 | O=C1[CH]C(C2CCC2)N1 + [H] | 4.378 |
| 4-methoxyphenyl | COc1ccc(C2CC(=O)N2)cc1 | COc1ccc(C2[CH]C(=O)N2)cc1 + [H] | 4.378 |
| hydroxy | O=C1CC(O)N1 | O=C1[CH]C(O)N1 + [H] | 4.380 |
| amino | NC1CC(=O)N1 | NC1[CH]C(=O)N1 + [H] | 4.380 |
| 4-aminophenyl | Nc1ccc(C2CC(=O)N2)cc1 | Nc1ccc(C2[CH]C(=O)N2)cc1 + [H] | 4.382 |
| 4-methylphenyl | Cc1ccc(C2CC(=O)N2)cc1 | Cc1ccc(C2[CH]C(=O)N2)cc1 + [H] | 4.382 |
| H | O=C1CCN1 | O=C1[CH]CN1 + [H] | 4.384 |
| hydroxymethyl | O=C1CC(CO)N1 | O=C1[CH]C(CO)N1 + [H] | 4.385 |
| phenyl | O=C1CC(c2ccccc2)N1 | O=C1[CH]C(c2ccccc2)N1 + [H] | 4.386 |
| 4-chlorophenyl | O=C1CC(c2ccc(Cl)cc2)N1 | O=C1[CH]C(c2ccc(Cl)cc2)N1 + [H] | 4.388 |
| 2-oxopropyl | CC(=O)CC1CC(=O)N1 | CC(=O)CC1[CH]C(=O)N1 + [H] | 4.389 |
| 4-fluorophenyl | O=C1CC(c2ccc(F)cc2)N1 | O=C1[CH]C(c2ccc(F)cc2)N1 + [H] | 4.389 |
| cyclopropyl | O=C1CC(C2CC2)N1 | O=C1[CH]C(C2CC2)N1 + [H] | 4.390 |
| 4-cyanophenyl | N#Cc1ccc(C2CC(=O)N2)cc1 | N#Cc1ccc(C2[CH]C(=O)N2)cc1 + [H] | 4.392 |
| vinyl | C=CC1CC(=O)N1 | C=CC1[CH]C(=O)N1 + [H] | 4.392 |
| methoxy | COC1CC(=O)N1 | COC1[CH]C(=O)N1 + [H] | 4.392 |
| aminomethyl | NCC1CC(=O)N1 | NCC1[CH]C(=O)N1 + [H] | 4.392 |
| 4-(trifluoromethyl)phenyl | O=C1CC(c2ccc(C(F)(F)F)cc2)N1 | O=C1[CH]C(c2ccc(C(F)(F)F)cc2)N1 + [H] | 4.393 |
| allyl | C=CCC1CC(=O)N1 | C=CCC1[CH]C(=O)N1 + [H] | 4.393 |
| 4-nitrophenyl | O=C1CC(c2ccc([N+](=O)[O-])cc2)N1 | O=C1[CH]C(c2ccc([N+](=O)[O-])cc2)N1 + [H] | 4.393 |
| 2-thienyl | O=C1CC(c2cccs2)N1 | O=C1[CH]C(c2cccs2)N1 + [H] | 4.394 |
| 4-pyridyl | O=C1CC(c2ccncc2)N1 | O=C1[CH]C(c2ccncc2)N1 + [H] | 4.395 |
| propargyl | C#CCC1CC(=O)N1 | C#CCC1[CH]C(=O)N1 + [H] | 4.403 |
| cyanomethyl | N#CCC1CC(=O)N1 | N#CCC1[CH]C(=O)N1 + [H] | 4.405 |
| chloromethyl | O=C1CC(CCl)N1 | O=C1[CH]C(CCl)N1 + [H] | 4.407 |
| methoxymethyl | COCC1CC(=O)N1 | COCC1[CH]C(=O)N1 + [H] | 4.410 |
| 2-hydroxyethyl | O=C1CC(CCO)N1 | O=C1[CH]C(CCO)N1 + [H] | 4.413 |
| fluoro | O=C1CC(F)N1 | O=C1[CH]C(F)N1 + [H] | 4.435 |
| acetoxy | CC(=O)OC1CC(=O)N1 | CC(=O)OC1[CH]C(=O)N1 + [H] | 4.441 |
| trifluoromethyl | O=C1CC(C(F)(F)F)N1 | O=C1[CH]C(C(F)(F)F)N1 + [H] | 4.444 |
| cyano | N#CC1CC(=O)N1 | N#CC1[CH]C(=O)N1 + [H] | 4.444 |
| phenoxy | O=C1CC(Oc2ccccc2)N1 | O=C1[CH]C(Oc2ccccc2)N1 + [H] | 4.445 |
| trifluoromethoxy | O=C1CC(OC(F)(F)F)N1 | O=C1[CH]C(OC(F)(F)F)N1 + [H] | 4.453 |